**Proton affinities of CCc1nc(C(=O)O)co1 (computed, isolated molecules, 298.15 K, ±2 kJ/mol)**

| ion formed | atom | proton affinity (kJ/mol) |
| --- | --- | --- |
| CCc1[nH+]c(C(=O)O)co1 | N | 898.8 |
| CCc1nc(C(O)=[OH+])co1 | O | 847.0 |
| CCc1nc(C(=O)[OH2+])co1 | O | 761.4 |